Calculated conformers of C=CC[SiH2]OCCO (isolated molecules, atoms numbered as in the SMILES, hydrogens last, ±0.1 kcal/mol):

conformer,shape,energy above the lowest (kcal/mol)
1,C1-C2-C3-Si4 106°; C2-C3-Si4-O5 -62°; C3-Si4-O5-C6 136°; Si4-O5-C6-C7 -126°; O5-C6-C7-O8 64°,0.00
2,C1-C2-C3-Si4 109°; C2-C3-Si4-O5 -57°; C3-Si4-O5-C6 -81°; Si4-O5-C6-C7 93°; O5-C6-C7-O8 57°,1.09
3,C1-C2-C3-Si4 -102°; C2-C3-Si4-O5 -172°; C3-Si4-O5-C6 -179°; Si4-O5-C6-C7 177°; O5-C6-C7-O8 -60°,1.10
4,C1-C2-C3-Si4 -109°; C2-C3-Si4-O5 -59°; C3-Si4-O5-C6 179°; Si4-O5-C6-C7 173°; O5-C6-C7-O8 -60°,1.16
5,C1-C2-C3-Si4 -109°; C2-C3-Si4-O5 65°; C3-Si4-O5-C6 -80°; Si4-O5-C6-C7 -172°; O5-C6-C7-O8 -59°,1.22